Isomers, computed (gas phase, 298.15 K, ±3 kJ/mol)

C16H23N3O2S2

isomer: relative enthalpy (kJ/mol)
O=S(=O)(c1nnc2c(n1)CCCCC2)[C@@]12CCCC[C@@H]1CCS2: 136
O=C(N[C@@H]1CCSc2[nH]ncc21)[C@@]12CCS[C@@H]1CCCCOC2: 58
CCOc1c(S)cccc1NC(=O)N[C@@]12CCSC[C@H]1CNC2: 0

C9H9N3S

C#CCNC(=S)Nc1ccncc1: 150
N#CC[C@@](N)(C#N)Cc1cccs1: 35
Cc1ccc(NC(=S)NC#N)cc1: 0